Calculated positions (Å) and forces (eV/Å, ±0.009), a distorted molecule. Atoms in the order of the SMILES, hydrogens last

CCCC(=O)SCO

Energy above the relaxed shape: 0.303 eV

atom x y z Fx Fy Fz
C1 1.968 -0.985 0.931 -0.643 0.496 1.806
C2 0.649 -1.733 0.983 -0.784 0.660 -0.607
C3 -0.253 -1.416 -0.229 2.164 0.482 -1.849
C4 -0.710 0.042 -0.299 0.467 -2.090 1.171
O5 -1.075 0.579 0.717 -0.447 1.090 0.710
S6 -0.676 0.764 -1.838 -0.078 0.763 -0.869
C7 -1.469 2.331 -1.323 -0.064 0.804 -1.495
O8 -0.703 3.137 -0.499 -0.005 -1.077 1.529
H9 2.568 -1.269 0.124 0.671 -0.428 -1.551
H10 1.779 0.091 0.883 0.245 -0.111 0.088
H11 2.582 -1.219 1.816 -0.368 0.310 -0.123
H12 0.836 -2.788 1.004 -0.034 -0.631 0.019
H13 0.040 -1.476 1.847 0.336 0.038 0.317
H14 0.349 -1.592 -1.194 -0.947 -0.102 1.215
H15 -1.132 -2.022 -0.248 -0.574 -0.472 -0.042
H16 -2.429 2.082 -0.895 -0.180 -0.172 0.152
H17 -1.625 2.891 -2.269 0.023 -0.417 0.530
H18 -0.718 2.634 0.361 0.218 0.857 -0.999